Enthalpies of homolysis of NCC=NC(=O)CCF, calculated (isolated molecules, 298.15 K, machine-learned potential, ±2 kJ/mol)

bond,radicals formed,enthalpy of homolysis (kJ/mol)
C-N,amino radical ([NH2]) + [CH2]C=NC(=O)CCF,313.7
C-C,[CH2]N + [CH]=NC(=O)CCF,360.7
C-N,[N]=CCN + O=[C]CCF,326.1
C-C,NCC=N[C]=O + [CH2]CF,311.2
C-C,[CH2]C(=O)N=CCN + [CH2]F,361.9
C-F,[CH2]CC(=O)N=CCN + fluorine atom ([F]),469.6
N-H,[NH]CC=NC(=O)CCF + hydrogen atom ([H]),422.0
C-H,N[CH]C=NC(=O)CCF + hydrogen atom ([H]),299.2
C-H,NC[C]=NC(=O)CCF + hydrogen atom ([H]),412.0
C-H,NCC=NC(=O)[CH]CF + hydrogen atom ([H]),394.2
C-H,NCC=NC(=O)C[CH]F + hydrogen atom ([H]),419.9